## Enthalpies of homolysis, computed (gas phase, 298.15 K, from a machine-learned potential, ±0.02 eV)

### CCc1cncnc1

bond: radicals formed | enthalpy of homolysis (eV)
- C-C: methyl radical, [CH3] + [CH2]c1cncnc1 | 3.398
- C-C: ethyl radical, [CH2]C + [c]1cncnc1 | 4.513
- C-H: [CH2]Cc1cncnc1 + hydrogen atom, [H] | 4.423
- C-H: C[CH]c1cncnc1 + hydrogen atom, [H] | 3.826
- C-H: CCc1[c]ncnc1 + hydrogen atom, [H] | 4.597
- C-H: CCc1cn[c]nc1 + hydrogen atom, [H] | 4.730

### COc1cnc(O)nc1

- C-O: methyl radical, [CH3] + [O]c1cnc(O)nc1 | 2.759
- C-O: methoxy radical, C[O] + Oc1nc[c]cn1 | 4.406
- C-O: COc1cn[c]nc1 + hydroxyl radical, [OH] | 5.077
- C-H: [CH2]Oc1cnc(O)nc1 + hydrogen atom, [H] | 4.249
- C-H: COc1[c]nc(O)nc1 + hydrogen atom, [H] | 4.581
- O-H: COc1cnc([O])nc1 + hydrogen atom, [H] | 4.179

### COc1cnc(S)nc1

- C-O: methyl radical, [CH3] + [O]c1cnc(S)nc1 | 2.756
- C-O: methoxy radical, C[O] + Sc1nc[c]cn1 | 4.417
- C-S: COc1cn[c]nc1 + sulfanyl radical, [SH] | 3.785
- C-H: [CH2]Oc1cnc(S)nc1 + hydrogen atom, [H] | 4.261
- C-H: COc1[c]nc(S)nc1 + hydrogen atom, [H] | 4.575
- S-H: COc1cnc([S])nc1 + hydrogen atom, [H] | 3.842

### COc1ncc(O)cn1

- C-O: methyl radical, [CH3] + [O]c1ncc(O)cn1 | 3.191
- C-O: methoxy radical, C[O] + Oc1cn[c]nc1 | 4.625
- C-O: COc1nc[c]cn1 + hydroxyl radical, [OH] | 4.804
- C-H: [CH2]Oc1ncc(O)cn1 + hydrogen atom, [H] | 4.275
- C-H: COc1n[c]c(O)cn1 + hydrogen atom, [H] | 4.568
- O-H: COc1ncc([O])cn1 + hydrogen atom, [H] | 3.690